**Conformers (calculated, isolated molecules, atoms numbered as in the SMILES, hydrogens last, ±0.4 kJ/mol)**

C/N=C(/[SiH3])CCC(=O)O

| conformer | shape | relative energy (kJ/mol) |
| --- | --- | --- |
| 1 | N2-C3-C5-C6 -75°; C3-C5-C6-C7 -65°; C5-C6-C7-O8 -3°; C6-C7-O9-H20 180° | 0.0 |
| 2 | N2-C3-C5-C6 82°; C3-C5-C6-C7 176°; C5-C6-C7-O8 1°; C6-C7-O9-H20 -180° | 2.3 |
| 3 | N2-C3-C5-C6 81°; C3-C5-C6-C7 -180°; C5-C6-C7-O8 -95°; C6-C7-O9-H20 -177° | 6.0 |
| 4 | N2-C3-C5-C6 76°; C3-C5-C6-C7 58°; C5-C6-C7-O8 -135°; C6-C7-O9-H20 -180° | 6.8 |

C[C@@H](Nc1ncc2cscc2n1)[C@@H]1C[C@@H]2CCN[C@@H]2N1C=O

| conformer | shape | relative energy (kJ/mol) |
| --- | --- | --- |
| 1 | C1-C2-N3-C4 -79°; C2-N3-C4-N5 -170°; C1-C2-C13-C14 -63°; C19-N20-C21-O22 -2°; hydrogen bond N3-H···N18 2.08 Å | 0.0 |
| 2 | C1-C2-N3-C4 -80°; C2-N3-C4-N5 -169°; C1-C2-C13-C14 -63°; C19-N20-C21-O22 170°; hydrogen bond N3-H···N18 2.10 Å | 0.8 |
| 3 | C1-C2-N3-C4 -153°; C2-N3-C4-N5 18°; C1-C2-C13-C14 -67°; C19-N20-C21-O22 164° | 7.3 |
| 4 | C1-C2-N3-C4 -87°; C2-N3-C4-N5 18°; C1-C2-C13-C14 -63°; C19-N20-C21-O22 171°; hydrogen bond N3-H···N18 2.10 Å | 8.7 |
| 5 | C1-C2-N3-C4 -148°; C2-N3-C4-N5 20°; C1-C2-C13-C14 -57°; C19-N20-C21-O22 -10° | 15.3 |

CS[C@@]12NC[C@@H](C=O)[C@@H]1CCC[C@@H](C(F)(F)F)S2

| conformer | shape | relative energy (kJ/mol) |
| --- | --- | --- |
| 1 | C1-S2-C3-N4 -166°; C5-C6-C7-O8 163°; C12-C13-C14-F15 -170° | 0.0 |
| 2 | C1-S2-C3-N4 48°; C5-C6-C7-O8 168°; C12-C13-C14-F15 68° | 2.5 |
| 3 | C1-S2-C3-N4 61°; C5-C6-C7-O8 125°; C12-C13-C14-F15 -178° | 11.0 |
| 4 | C1-S2-C3-N4 54°; C5-C6-C7-O8 -126°; C12-C13-C14-F15 -57° | 16.7 |
| 5 | C1-S2-C3-N4 -60°; C5-C6-C7-O8 2°; C12-C13-C14-F15 -179° | 27.1 |